## Reaction thermochemistry (computed, gas phase, 298.15 K, ±2 kJ/mol)

| reaction | heat of reaction (kJ/mol) | Gibbs energy of reaction (kJ/mol) | log10 K |
| --- | --- | --- | --- |
| CC(C)CNCC(C)C + C (methane) ⇌ CCC (propane) + CCNCC(C)C | 18 | 10 | -1.7 |
| CC(C)CNCC(C)C + ClCl (chlorine) ⇌ CC(C)CNCC(C)CCl + Cl (hydrogen chloride) | -121 | -117 | 20.5 |
| CC(C)CNCC(C)C + ClCl (chlorine) ⇌ CC(C)CNCC(C)(C)Cl + Cl (hydrogen chloride) | -145 | -140 | 24.6 |
| CC(C)CNCC(C)C + C (methane) ⇌ CC (ethane) + CCCNCC(C)C | 19 | 13 | -2.3 |
| CC(C)CNCC(N)=O + O (water) ⇌ CC(C)CNCC(=O)O + N (ammonia) | 11 | 13 | -2.2 |
| CC(C)CNCC(N)=O + ClCl (chlorine) ⇌ CC(C)(Cl)CNCC(N)=O + Cl (hydrogen chloride) | -144 | -139 | 24.4 |
| CC(C)CNCC(N)=O + C (methane) ⇌ CC(C)C (isobutane) + CNCC(N)=O | 18 | 12 | -2.1 |
| CC(C)CNCC(N)=O + ClCl (chlorine) ⇌ CC(C)CNC(Cl)C(N)=O + Cl (hydrogen chloride) | -136 | -134 | 23.6 |
| CC(C)CNCCO + ClCl (chlorine) ⇌ CC(C)CNC(Cl)CO + Cl (hydrogen chloride) | -148 | -144 | 25.2 |
| CC(C)CNCCO + C (methane) ⇌ CCNCC(C)C + CO (methanol) | 31 | 20 | -3.6 |
| CC(C)CNCCO ⇌ C=CNCC(C)C + O (water) | 18 | -29 | 5.1 |
| CC(C)CNCCO ⇌ CC(C)CNCC=O + [H][H] (hydrogen) | 79 | 42 | -7.3 |
| CC(C)CNCCO + C (methane) ⇌ CC (ethane) + CCCNCCO | 18 | 12 | -2.2 |
| CC(C)CNCCO + ClCl (chlorine) ⇌ CC(C)CNCC(O)Cl + Cl (hydrogen chloride) | -142 | -138 | 24.1 |
| CC(C)CNCCl + ClCl (chlorine) ⇌ CC(CCl)CNCCl + Cl (hydrogen chloride) | -121 | -118 | 20.7 |
| CC(C)CNCCl + O (water) ⇌ CC(C)CNCO + Cl (hydrogen chloride) | 27 | 29 | -5.1 |
| CC(C)CNCCl + ClCl (chlorine) ⇌ CC(C)(Cl)CNCCl + Cl (hydrogen chloride) | -142 | -137 | 24.0 |
| CC(C)CNCCl + C (methane) ⇌ CCC (propane) + CCNCCl | 18 | 10 | -1.8 |
| CC(C)CNCCl + C (methane) ⇌ CC (ethane) + CCCNCCl | 18 | 13 | -2.3 |
| CC(C)CNCF + ClCl (chlorine) ⇌ CC(CCl)CNCF + Cl (hydrogen chloride) | -118 | -116 | 20.3 |
| CC(C)CNCF + ClCl (chlorine) ⇌ CC(C)CNC(F)Cl + Cl (hydrogen chloride) | -128 | -125 | 21.8 |
| CC(C)CNCF + C (methane) ⇌ CC(C)C (isobutane) + CNCF | 18 | 13 | -2.2 |
| CC(C)CNCF + C (methane) ⇌ CC (ethane) + CCCNCF | 18 | 14 | -2.4 |
| CC(C)CNCN + ClCl (chlorine) ⇌ CC(CCl)CNCN + Cl (hydrogen chloride) | -121 | -119 | 20.8 |
| CC(C)CNCN + C (methane) ⇌ CCC (propane) + CCNCN | 17 | 10 | -1.7 |
| CC(C)CNCN + ClCl (chlorine) ⇌ CC(C)(Cl)CNCN + Cl (hydrogen chloride) | -146 | -141 | 24.7 |
| CC(C)CNCN + C (methane) ⇌ CC (ethane) + CCCNCN | 18 | 13 | -2.2 |
| CC(C)CNCN(C)C + ClCl (chlorine) ⇌ CC(CCl)CNCN(C)C + Cl (hydrogen chloride) | -125 | -121 | 21.2 |
| CC(C)CNCN(C)C + C (methane) ⇌ CC(C)C (isobutane) + CNCN(C)C | 16 | 10 | -1.8 |
| CC(C)CNCS + ClCl (chlorine) ⇌ CC(C)(Cl)CNCS + Cl (hydrogen chloride) | -143 | -138 | 24.2 |
| CC(C)CNCS + ClCl (chlorine) ⇌ CC(CCl)CNCS + Cl (hydrogen chloride) | -123 | -119 | 20.9 |
| CC(C)CNCS + C (methane) ⇌ CC(C)C (isobutane) + CNCS | 18 | 13 | -2.2 |
| CC(C)CNCS + C (methane) ⇌ CCC (propane) + CCNCS | 18 | 11 | -1.9 |
| CC(C)CNCS(C)(=O)=O + ClCl (chlorine) ⇌ CC(C)CNC(Cl)S(C)(=O)=O + Cl (hydrogen chloride) | -125 | -122 | 21.4 |
| CC(C)CNCS(C)(=O)=O + ClCl (chlorine) ⇌ CC(C)(Cl)CNCS(C)(=O)=O + Cl (hydrogen chloride) | -137 | -132 | 23.2 |
| CC(C)CNCS(C)(=O)=O + C (methane) ⇌ CC(C)C (isobutane) + CNCS(C)(=O)=O | 19 | 12 | -2.1 |
| CC(C)CNCS(C)(=O)=O + C (methane) ⇌ CC (ethane) + CCCNCS(C)(=O)=O | 19 | 14 | -2.4 |
| CC(C)CNCc1ccccc1 + O[N+](=O)[O-] (nitric acid) ⇌ CC(C)CNCc1cccc([N+](=O)[O-])c1 + O (water) | -131 | -124 | 21.7 |
| CC(C)CNCc1ccccc1 + ClCl (chlorine) ⇌ CC(C)(Cl)CNCc1ccccc1 + Cl (hydrogen chloride) | -146 | -140 | 24.6 |
| CC(C)CNCc1ccccc1 + ClCl (chlorine) ⇌ CC(C)CNCc1ccc(Cl)cc1 + Cl (hydrogen chloride) | -124 | -122 | 21.3 |
| CC(C)CNCc1ccccc1 + ClCl (chlorine) ⇌ CC(C)CNCc1cccc(Cl)c1 + Cl (hydrogen chloride) | -125 | -122 | 21.4 |
| CC(C)CNCc1ccccc1 + C (methane) ⇌ CC (ethane) + CCCNCc1ccccc1 | 19 | 13 | -2.3 |
| CC(C)CNCc1ccccc1 + O[N+](=O)[O-] (nitric acid) ⇌ CC(C)CNCc1ccccc1[N+](=O)[O-] + O (water) | -121 | -113 | 19.8 |
| CC(C)CNCc1ccccc1 + C (methane) ⇌ CCC (propane) + CCNCc1ccccc1 | 19 | 10 | -1.7 |
| CC(C)CNCc1ccccc1 + ClCl (chlorine) ⇌ CC(CCl)CNCc1ccccc1 + Cl (hydrogen chloride) | -122 | -118 | 20.7 |
| CCCNC + C (methane) ⇌ CC (ethane) + CCNC | 10 | 8 | -1.3 |
| CCCNC + ClCl (chlorine) ⇌ CNCCCCl + Cl (hydrogen chloride) | -123 | -121 | 21.1 |
| CCCNC + ClCl (chlorine) ⇌ CNCC(C)Cl + Cl (hydrogen chloride) | -138 | -134 | 23.5 |
| CCCNC + C (methane) ⇌ CCC (propane) + CNC (dimethylamine) | 18 | 13 | -2.2 |
| CCCNCBr + Cl (hydrogen chloride) ⇌ CCCNCCl + Br (hydrogen bromide) | 11 | 10 | -1.7 |
| CCCNCBr + C (methane) ⇌ CC (ethane) + CCNCBr | 10 | 6 | -1.1 |
| CCCNCBr + N (ammonia) ⇌ CCCNCN + Br (hydrogen bromide) | 34 | 36 | -6.3 |
| CCCNCBr + ClCl (chlorine) ⇌ ClCCCNCBr + Cl (hydrogen chloride) | -122 | -118 | 20.7 |
| CCCNCBr + C (methane) ⇌ CCC (propane) + CNCBr | 18 | 12 | -2.0 |
| CCCNCBr + ClCl (chlorine) ⇌ CCC(Cl)NCBr + Cl (hydrogen chloride) | -134 | -131 | 22.9 |